Calculated effects of one substituent (gas phase, 298.15 K, ±2 kJ/mol):

Bond dissociation enthalpy

substituent  molecule              product                       bond dissociation enthalpy (kJ/mol)
acetyl       CC(=O)CC(O)CN(C)C     CC(=O)C[CH]O + [CH2]N(C)C     327
amino        CN(C)CC(O)CN          [CH2]N(C)C + NC[CH]O          327
methoxy      COCC(O)CN(C)C         COC[CH]O + [CH2]N(C)C         330
vinyl        C=CCC(O)CN(C)C        C=CC[CH]O + [CH2]N(C)C        333
tert-butyl   CN(C)CC(O)CC(C)(C)C   [CH2]N(C)C + CC(C)(C)C[CH]O   334
benzyl       CN(C)CC(O)CCc1ccccc1  [CH2]N(C)C + O[CH]CCc1ccccc1  337
H            CC(O)CN(C)C           C[CH]O + [CH2]N(C)C           337
isopropyl    CC(C)CC(O)CN(C)C      CC(C)C[CH]O + [CH2]N(C)C      338

substituent     molecule                product                          bond dissociation enthalpy (kJ/mol)
ethynyl         C#CCOC(=O)NCS           C#CCOC(=O)N[CH]S + [H]           387
hydroxy         O=C(NCS)OCO             O=C(N[CH]S)OCO + [H]             387
methylsulfonyl  CS(=O)(=O)COC(=O)NCS    CS(=O)(=O)COC(=O)N[CH]S + [H]    388
acetoxy         CC(=O)OCOC(=O)NCS       CC(=O)OCOC(=O)N[CH]S + [H]       388
bromo           O=C(NCS)OCBr            O=C(N[CH]S)OCBr + [H]            388
cyano           N#CCOC(=O)NCS           N#CCOC(=O)N[CH]S + [H]           389
nitro           O=C(NCS)OC[N+](=O)[O-]  O=C(N[CH]S)OC[N+](=O)[O-] + [H]  389
benzyl          O=C(NCS)OCCc1ccccc1     O=C(N[CH]S)OCCc1ccccc1 + [H]     389

Oxidation of the sulfur atom with hydrogen peroxide with OO

substituent                molecule               product                        reaction enthalpy (kJ/mol)
carbamoyl                  CSCC(N)=O              CS(=O)CC(N)=O + O              -226
carboxy                    CSCC(=O)O              CS(=O)CC(=O)O + O              -224
hydroxymethyl              CSCCO                  CS(=O)CCO + O                  -223
4-aminophenyl              CSCc1ccc(N)cc1         CS(=O)Cc1ccc(N)cc1 + O         -223
methoxymethyl              COCCSC                 COCCS(C)=O + O                 -221
4-(trifluoromethyl)phenyl  CSCc1ccc(C(F)(F)F)cc1  CS(=O)Cc1ccc(C(F)(F)F)cc1 + O  -220
methoxy                    COCSC                  COCS(C)=O + O                  -206
trifluoromethoxy           CSCOC(F)(F)F           CS(=O)COC(F)(F)F + O           -203